# Calculated conformers (isolated molecules, atoms numbered as in the SMILES, hydrogens last, ±0.4 kJ/mol)

## Cc1ccccc1[C@H](C)[C@H]1CNCC[C@H]1/C=N/O

conformer	shape	relative energy (kJ/mol)
1	C6-C7-C8-C9 79°; C7-C8-C10-C11 -170°; C14-C15-C16-N17 6°; C16-N17-O18-H40 -180°; C8 on C10 equatorial; C16 on C15 axial	0.00
2	C6-C7-C8-C9 67°; C7-C8-C10-C11 164°; C14-C15-C16-N17 -3°; C16-N17-O18-H40 179°; C8 on C10 axial; C16 on C15 equatorial	0.15
3	C6-C7-C8-C9 -108°; C7-C8-C10-C11 -172°; C14-C15-C16-N17 -139°; C16-N17-O18-H40 -178°; C8 on C10 axial; C16 on C15 equatorial	4.81
4	C6-C7-C8-C9 32°; C7-C8-C10-C11 86°; C14-C15-C16-N17 -122°; C16-N17-O18-H40 -179°; C8 on C10 equatorial; C16 on C15 axial	6.21
5	C6-C7-C8-C9 -120°; C7-C8-C10-C11 166°; C14-C15-C16-N17 -9°; C16-N17-O18-H40 -180°; C8 on C10 axial; C16 on C15 equatorial	10.55

## Cc1ccccc1[C@H](C)[C@H]1CNCC[C@@H]1/C=N/O

conformer	shape	relative energy (kJ/mol)
1	C6-C7-C8-C9 33°; C7-C8-C10-C11 67°; C14-C15-C16-N17 119°; C16-N17-O18-H40 180°; C8 on C10 equatorial; C16 on C15 equatorial	0.00
2	C6-C7-C8-C9 68°; C7-C8-C10-C11 174°; C14-C15-C16-N17 2°; C16-N17-O18-H40 -179°; C8 on C10 axial; C16 on C15 axial	5.41
3	C6-C7-C8-C9 55°; C7-C8-C10-C11 -65°; C14-C15-C16-N17 107°; C16-N17-O18-H40 180°; C8 on C10 equatorial; C16 on C15 equatorial	6.19
4	C6-C7-C8-C9 34°; C7-C8-C10-C11 67°; C14-C15-C16-N17 -64°; C16-N17-O18-H40 -180°; C8 on C10 equatorial; C16 on C15 equatorial	8.38
5	C6-C7-C8-C9 -105°; C7-C8-C10-C11 -162°; C14-C15-C16-N17 8°; C16-N17-O18-H40 -180°; C8 on C10 axial; C16 on C15 axial	12.38

## Cc1ccccc1[C@H](C)[C@H]1CNCC[C@@H]1/C=N\O

conformer	shape	relative energy (kJ/mol)
1	C6-C7-C8-C9 80°; C7-C8-C10-C11 -171°; C14-C15-C16-N17 162°; C16-N17-O18-H40 -178°; C8 on C10 axial; C16 on C15 axial	0.00
2	C6-C7-C8-C9 33°; C7-C8-C10-C11 63°; C14-C15-C16-N17 -62°; C16-N17-O18-H40 179°; C8 on C10 equatorial; C16 on C15 equatorial	0.24
3	C6-C7-C8-C9 63°; C7-C8-C10-C11 174°; C14-C15-C16-N17 -64°; C16-N17-O18-H40 -178°; C8 on C10 equatorial; C16 on C15 equatorial	4.16
4	C6-C7-C8-C9 42°; C7-C8-C10-C11 -85°; C14-C15-C16-N17 158°; C16-N17-O18-H40 -178°; C8 on C10 axial; C16 on C15 axial	10.40
5	C6-C7-C8-C9 -146°; C7-C8-C10-C11 63°; C14-C15-C16-N17 -71°; C16-N17-O18-H40 178°; C8 on C10 equatorial; C16 on C15 equatorial	13.31

## O=C(O)c1cc([N+](=O)[O-])no1

conformer	shape	relative energy (kJ/mol)
1	O1-C2-O3-H12 0°; O1-C2-C4-C5 0°; C5-C6-N7-O8 -1°	0.00
2	O1-C2-O3-H12 0°; O1-C2-C4-C5 -179°; C5-C6-N7-O8 179°	1.16
3	O1-C2-O3-H12 180°; O1-C2-C4-C5 -1°; C5-C6-N7-O8 0°	11.28
4	O1-C2-O3-H12 -179°; O1-C2-C4-C5 -179°; C5-C6-N7-O8 0°	28.64